## Geometry (calculated, gas phase, Å, at the energy minimum)

### CN(C)C[C@H](CN)C(=O)O, C6H14N2O2

Rotational constants (GHz): 1.959, 0.849, 0.747

24
C6H14N2O2
H -0.2513 -0.7268 1.8708
C 0.3277 0.3246 -0.7123
C -0.3734 0.3476 1.7285
O 1.7773 2.9379 0.4858
N -0.0347 -1.0851 -0.7396
H -1.3944 -0.8245 -2.3069
H -0.8319 -2.4836 -2.0692
H 1.9446 -1.7770 -1.0932
H 0.7998 -2.9735 -0.4511
H 1.6383 0.4974 0.9985
H -2.3860 0.5975 2.0618
H -1.1493 2.3408 0.8355
H -0.1825 0.8389 2.6826
H -2.0191 0.0511 0.5718
C -0.5288 -1.4380 -2.0613
H -0.5190 0.8868 -1.1102
H 0.2310 -1.2912 -2.8430
C 1.1012 -1.9288 -0.4032
H 1.1878 0.5374 -1.3653
C 0.7361 2.3538 0.6268
N -1.7334 0.6985 1.2969
H 1.4463 -1.7218 0.6075
C 0.6471 0.8346 0.7000
O -0.4335 3.0032 0.6887

### CN(C)C[C@H](CN)Cc1ccccc1, C12H20N2

Rotational constants (GHz): 1.249, 0.357, 0.309

34
C12H20N2
C 0.2180 0.4615 0.6376
H 0.1846 -1.0152 -0.9165
H 0.4750 -3.5754 2.9516
H 2.2206 -0.8450 -1.5454
H -3.4184 0.9971 -0.8502
H 1.6894 2.0524 -3.7711
H -1.6030 0.8898 2.6271
C 0.3929 -1.7281 1.8680
C -1.7585 -0.1955 -0.8204
C -0.1872 -0.4622 1.7526
H 2.0983 -0.3731 -3.2522
H -0.1886 1.4599 0.8142
H -0.2617 1.8910 -1.6826
H 3.4631 0.1793 -2.2581
N -2.4628 1.0557 -0.5263
C 0.2326 0.9312 -1.8344
C -1.5481 -0.9680 3.6972
N 1.6707 1.1575 -1.8399
C 0.0096 -2.6024 2.8772
H -2.0547 -1.0144 -0.1572
H 1.3025 0.5719 0.6143
H -2.3012 -0.6618 4.4100
C 2.3949 -0.0316 -2.2467
H 3.0665 2.4363 -2.7195
H 1.1588 -2.0265 1.1624
H -2.0210 -0.4931 -1.8370
C 1.9927 2.2561 -2.7314
H -1.2664 -2.9049 4.5806
H 1.4856 3.1597 -2.3983
C -0.9672 -2.2259 3.7949
C -0.2423 -0.0224 -0.7432
H -0.1026 0.5468 -2.8153
C -1.1576 -0.0962 2.6841
H -2.5146 1.1955 0.4741

### CN(C)C[C@H](CN)c1cccs1, C9H16N2S

Rotational constants (GHz): 1.356, 0.474, 0.427

28
C9H16N2S
H 1.7926 0.1847 2.0495
H -0.0811 1.7649 0.2292
H 3.1555 1.2795 1.8444
C 2.1032 1.1300 1.6097
H -0.0807 -0.4793 1.2838
H 3.5257 2.4132 -0.1626
H 1.7815 -1.4430 -0.0220
H -0.7204 -2.9569 -0.1834
N 0.2238 -2.8140 0.1539
C 2.4693 2.3241 -0.4104
H 1.9509 3.2236 -0.0425
C -0.0672 -0.3879 0.1958
C 0.7513 -1.5529 -0.3549
H -4.7928 -0.8771 0.2387
C -3.8192 -0.7245 -0.2004
H 0.7775 -3.5886 -0.1848
H 0.7567 -1.4830 -1.4514
N 1.9340 1.1051 0.1677
C -2.6048 -0.6794 0.5408
C -3.6160 -0.5523 -1.5379
H 0.4735 1.0631 -1.2914
H 2.3704 2.2915 -1.4942
S -1.9553 -0.3326 -1.8992
C -1.5009 -0.4694 -0.2385
C 0.5361 0.9593 -0.2052
H 1.5246 1.9408 2.0808
H -2.5407 -0.8008 1.6121
H -4.3476 -0.5380 -2.3276